Conformers (calculated, gas phase, atoms numbered as in the SMILES, hydrogens last, ±0.4 kJ/mol):

O=[N+]([O-])c1cccc(OCCO)c1

| conformer | shape | relative energy (kJ/mol) |
| --- | --- | --- |
| 1 | O1-N2-C4-C5 -179°; C7-C8-O9-C10 179°; C8-O9-C10-C11 178°; O9-C10-C11-O12 -64°; C10-C11-O12-H21 58° | 0.00 |
| 2 | O1-N2-C4-C5 0°; C7-C8-O9-C10 -1°; C8-O9-C10-C11 -177°; O9-C10-C11-O12 63°; C10-C11-O12-H21 -58° | 2.21 |
| 3 | O1-N2-C4-C5 -2°; C7-C8-O9-C10 178°; C8-O9-C10-C11 83°; O9-C10-C11-O12 61°; C10-C11-O12-H21 -57° | 6.34 |
| 4 | O1-N2-C4-C5 1°; C7-C8-O9-C10 -178°; C8-O9-C10-C11 178°; O9-C10-C11-O12 -72°; C10-C11-O12-H21 171° | 8.35 |

O=[N+]([O-])c1cccc(OCCl)c1

| conformer | shape | relative energy (kJ/mol) |
| --- | --- | --- |
| 1 | O1-N2-C4-C5 3°; C7-C8-O9-C10 176°; C8-O9-C10-Cl11 76° | 0.00 |
| 2 | O1-N2-C4-C5 0°; C7-C8-O9-C10 -8°; C8-O9-C10-Cl11 78° | 1.37 |
| 3 | O1-N2-C4-C5 -179°; C7-C8-O9-C10 78°; C8-O9-C10-Cl11 73° | 9.10 |
| 4 | O1-N2-C4-C5 0°; C7-C8-O9-C10 179°; C8-O9-C10-Cl11 -179° | 12.08 |
| 5 | O1-N2-C4-C5 -179°; C7-C8-O9-C10 0°; C8-O9-C10-Cl11 179° | 15.32 |